## Conformers, computed (gas phase, atoms numbered as in the SMILES, hydrogens last, ±0.1 kcal/mol)

### NS(=O)(=O)[C@@H]1CCNC[C@@H](NC(=O)c2cccnn2)[C@H]2CCC[C@@H]21

| conformer | shape | relative energy (kcal/mol) |
| --- | --- | --- |
| 1 | H25-N1-S2-O3 -177°; N1-S2-C5-C6 -75°; C9-C10-N11-C12 -172°; C10-N11-C12-O13 23°; N11-C12-C14-C15 -176°; hydrogen bond N1-H···N18 2.25 Å | 0.00 |
| 2 | H25-N1-S2-O3 -124°; N1-S2-C5-C6 -60°; C9-C10-N11-C12 -129°; C10-N11-C12-O13 -5°; N11-C12-C14-C15 -179° | 0.92 |
| 3 | H25-N1-S2-O3 -141°; N1-S2-C5-C6 56°; C9-C10-N11-C12 -133°; C10-N11-C12-O13 -5°; N11-C12-C14-C15 177° | 1.17 |
| 4 | H25-N1-S2-O3 -15°; N1-S2-C5-C6 57°; C9-C10-N11-C12 -129°; C10-N11-C12-O13 -4°; N11-C12-C14-C15 176° | 1.19 |
| 5 | H25-N1-S2-O3 -12°; N1-S2-C5-C6 54°; C9-C10-N11-C12 -152°; C10-N11-C12-O13 1°; N11-C12-C14-C15 178° | 2.43 |

### NS(=O)(=O)[C@@H]1CCNC[C@@H](NC(=O)c2cccnn2)[C@H]2CCC[C@H]21

| conformer | shape | relative energy (kcal/mol) |
| --- | --- | --- |
| 1 | H25-N1-S2-O3 -5°; N1-S2-C5-C6 75°; C9-C10-N11-C12 -88°; C10-N11-C12-O13 -2°; N11-C12-C14-C15 179° | 0.00 |
| 2 | H25-N1-S2-O3 14°; N1-S2-C5-C6 -161°; C9-C10-N11-C12 -89°; C10-N11-C12-O13 0°; N11-C12-C14-C15 179° | 1.17 |
| 3 | H25-N1-S2-O3 -163°; N1-S2-C5-C6 94°; C9-C10-N11-C12 -124°; C10-N11-C12-O13 1°; N11-C12-C14-C15 -179°; hydrogen bond N1-H···N8 2.03 Å | 1.19 |
| 4 | H25-N1-S2-O3 -10°; N1-S2-C5-C6 76°; C9-C10-N11-C12 60°; C10-N11-C12-O13 -2°; N11-C12-C14-C15 178°; hydrogen bond N11-H···N19 2.14 Å | 2.56 |

### NS(=O)(=O)[C@@H]1CCNC[C@H](NC(=O)c2cccnn2)[C@@H]2CCC[C@@H]21

| conformer | shape | relative energy (kcal/mol) |
| --- | --- | --- |
| 1 | H25-N1-S2-O3 -9°; N1-S2-C5-C6 -170°; C9-C10-N11-C12 145°; C10-N11-C12-O13 -4°; N11-C12-C14-C15 178° | 0.00 |
| 2 | H25-N1-S2-O3 -130°; N1-S2-C5-C6 -170°; C9-C10-N11-C12 92°; C10-N11-C12-O13 1°; N11-C12-C14-C15 -179° | 0.12 |
| 3 | H25-N1-S2-O3 0°; N1-S2-C5-C6 -63°; C9-C10-N11-C12 141°; C10-N11-C12-O13 -5°; N11-C12-C14-C15 179° | 0.20 |
| 4 | H25-N1-S2-O3 -128°; N1-S2-C5-C6 61°; C9-C10-N11-C12 138°; C10-N11-C12-O13 -5°; N11-C12-C14-C15 178° | 0.90 |
| 5 | H25-N1-S2-O3 -137°; N1-S2-C5-C6 -167°; C9-C10-N11-C12 82°; C10-N11-C12-O13 2°; N11-C12-C14-C15 -177° | 1.10 |